Distorted molecules, calculated positions (bohr), relaxed positions (bohr), forces (hartree/bohr, ±0.00018) and work on the way back, half of force times distance (hartree). Atoms in the order of the SMILES, hydrogens last

## C/N=C(\CC(C)=O)Cc1ccncc1

atom,x (bohr),y (bohr),z (bohr),x0 (bohr),y0 (bohr),z0 (bohr),Fx (hartree/bohr),Fy (hartree/bohr),Fz (hartree/bohr),work (hartree)
C1,4.997,3.374,2.351,5.125,3.573,2.781,0.0735,-0.0406,0.4462,0.0966
N2,3.725,1.213,3.478,3.853,1.186,3.311,0.0916,0.0001,-0.0113,0.0068
C3,1.658,0.846,2.574,1.596,0.879,2.558,-0.1396,-0.0133,0.0089,0.0040
C4,0.129,2.691,1.137,0.040,2.761,1.070,-0.0337,0.0290,-0.0643,0.0047
C5,0.319,2.514,-1.878,0.468,2.558,-1.781,0.2032,-0.0070,0.1354,0.0216
C6,-1.746,2.666,-3.201,-1.844,2.723,-3.418,-0.1903,0.0505,-0.0313,0.0142
O7,2.591,2.418,-2.602,2.570,2.301,-2.642,-0.0593,-0.0007,-0.0084,0.0008
C8,-0.111,-1.353,3.443,0.285,-1.582,3.178,0.3037,-0.0775,-0.1818,0.0931
C9,-1.003,-2.500,1.010,-0.910,-2.773,0.887,0.0462,-0.0503,-0.0776,0.0138
C10,-3.563,-3.141,0.675,-3.504,-3.162,0.713,0.1656,0.0721,0.1048,0.0061
C11,-4.499,-3.993,-1.189,-4.506,-4.201,-1.483,-0.1373,-0.1246,-0.2927,0.0565
N12,-3.125,-4.701,-3.536,-3.118,-4.856,-3.484,-0.0982,0.0050,0.0453,0.0004
C13,-0.799,-4.444,-3.307,-0.624,-4.484,-3.302,0.0940,0.0193,-0.0098,0.0078
C14,0.469,-3.393,-1.186,0.553,-3.465,-1.191,0.0266,0.0364,0.0467,-0.0003
H15,4.871,3.907,0.826,5.139,3.987,0.765,-0.0213,0.0913,-0.2866,0.0095
H16,4.115,4.903,4.150,4.205,5.128,3.780,0.0237,-0.0233,-0.0638,0.0102
H17,7.399,3.577,3.701,7.059,3.448,3.451,-0.0664,-0.0114,-0.0585,0.0193
H18,0.745,4.643,1.432,0.553,4.690,1.598,0.0019,-0.0015,0.0049,0.0002
H19,-1.986,2.757,1.326,-1.962,2.506,1.482,0.0196,-0.0129,0.0196,0.0034
H20,-1.451,2.824,-4.983,-1.307,2.871,-5.392,0.0371,0.0088,-0.1235,0.0281
H21,-3.099,4.492,-3.090,-3.008,4.331,-2.864,0.0328,-0.0360,0.0204,0.0067
H22,-3.093,1.154,-3.309,-2.975,1.019,-3.135,-0.0051,-0.0166,0.0230,0.0028
H23,1.675,-2.827,3.960,1.685,-2.836,4.016,-0.0599,0.0325,0.0094,-0.0002
H24,-1.492,-1.209,4.349,-1.179,-1.220,4.589,-0.2000,0.0360,0.1632,-0.0119
H25,-4.530,-2.767,2.101,-4.738,-2.667,2.266,-0.0960,0.0337,0.1254,0.0220
H26,-6.669,-4.340,-1.691,-6.521,-4.517,-1.646,0.0503,0.0090,0.0260,0.0035
H27,0.459,-4.799,-4.987,0.483,-5.020,-4.936,-0.0153,-0.0029,0.0164,0.0006
H28,2.654,-3.087,-1.465,2.577,-3.175,-1.181,-0.0474,-0.0049,0.0140,0.0040

Sum of the work: 0.4244 hartree. Energy above the relaxed shape: 0.4078 hartree

## N=C(CN)C1CCC1

atom,x (bohr),y (bohr),z (bohr),x0 (bohr),y0 (bohr),z0 (bohr),Fx (hartree/bohr),Fy (hartree/bohr),Fz (hartree/bohr),work (hartree)
N1,-1.662,0.701,-3.181,-1.771,0.738,-3.208,-0.0192,-0.0077,0.0451,0.0003
C2,-0.029,-0.284,-1.713,-0.113,-0.240,-1.771,-0.0082,0.0104,-0.0172,0.0011
C3,2.699,-0.857,-2.576,2.587,-0.780,-2.567,-0.0212,0.0165,0.0532,0.0021
N4,3.121,0.183,-4.929,3.171,0.310,-5.021,0.0358,0.0623,-0.0588,0.0076
C5,-0.734,-0.851,0.947,-0.710,-0.897,0.912,0.0417,-0.0720,-0.0154,0.0024
C6,0.361,0.769,3.002,0.256,0.932,2.999,-0.0600,0.0849,-0.0092,0.0101
C7,-2.302,0.500,4.382,-2.224,0.412,4.445,0.0487,-0.0717,0.0316,0.0060
C8,-3.316,-0.604,2.028,-3.402,-0.491,1.932,-0.0894,0.0361,-0.0731,0.0094
H9,-0.995,0.984,-4.867,-0.967,1.049,-4.935,0.0207,0.0049,-0.0403,0.0018
H10,3.932,-0.175,-1.040,3.841,-0.149,-1.042,0.0010,-0.0032,-0.0019,-0.0001
H11,2.943,-2.819,-2.733,2.806,-2.828,-2.685,0.0016,-0.0305,0.0036,0.0001
H12,4.670,-0.536,-5.804,4.686,-0.543,-5.800,-0.0056,-0.0078,0.0024,0.0000
H13,3.630,2.132,-4.910,3.592,2.167,-4.857,-0.0180,-0.0335,0.0068,-0.0001
H14,-0.033,-2.907,1.147,-0.040,-2.809,1.325,-0.0083,0.0241,0.0058,0.0017
H15,0.349,2.855,2.332,0.310,2.862,2.283,0.0049,-0.0309,0.0035,-0.0003
H16,2.049,0.548,3.957,2.037,0.492,3.925,0.0325,-0.0174,0.0190,0.0000
H17,-3.225,1.945,5.353,-3.110,1.991,5.415,-0.0105,0.0264,0.0113,0.0004
H18,-2.029,-1.180,5.669,-1.989,-1.146,5.768,-0.0043,0.0201,-0.0003,0.0002
H19,-4.837,-2.181,1.843,-4.659,-2.114,1.977,0.0346,0.0212,0.0132,0.0047
H20,-4.359,1.043,0.870,-4.304,1.043,0.905,0.0235,-0.0323,0.0206,0.0010

Sum of the work: 0.0484 hartree. Energy above the relaxed shape: 0.0494 hartree

## O=CCCCCP(=O)(O)O

atom,x (bohr),y (bohr),z (bohr),x0 (bohr),y0 (bohr),z0 (bohr),Fx (hartree/bohr),Fy (hartree/bohr),Fz (hartree/bohr),work (hartree)
O1,3.947,-0.230,-0.002,4.021,-0.632,-0.117,0.0083,-0.0081,-0.0507,0.0049
C2,3.294,1.238,-1.742,3.370,1.055,-1.532,0.0508,-0.0492,0.0500,0.0117
C3,1.783,3.270,-0.846,1.748,3.244,-0.776,0.0199,0.0372,0.0928,0.0024
C4,0.493,2.895,1.871,0.414,3.003,1.764,-0.0182,0.0033,0.0210,-0.0002
C5,-2.076,1.285,1.936,-1.988,1.387,1.797,0.1647,-0.0436,-0.2429,0.0219
C6,-1.593,-1.620,1.899,-1.574,-1.483,1.810,0.0039,0.0533,-0.0182,0.0045
P7,-1.283,-3.353,-0.990,-1.164,-2.889,-1.261,0.1684,0.3646,-0.0808,0.1056
O8,-0.894,-1.054,-3.434,-0.881,-1.086,-3.350,-0.0117,-0.0997,0.0936,0.0055
O9,-3.486,-4.617,-1.304,-3.550,-4.690,-1.499,-0.2760,-0.1956,-0.0946,0.0252
O10,1.007,-4.772,-0.603,1.057,-4.881,-1.014,-0.1707,-0.1872,0.0519,-0.0047
H11,4.044,1.138,-3.748,4.040,1.077,-3.502,-0.0115,-0.0025,0.0213,0.0027
H12,0.473,3.317,-2.157,0.413,3.557,-2.314,-0.0781,0.0239,-0.0633,0.0102
H13,2.810,5.095,-0.596,3.015,4.882,-0.767,-0.0025,-0.0137,-0.0157,0.0025
H14,-0.311,4.894,2.398,-0.114,4.904,2.362,0.0257,-0.0335,-0.0037,0.0024
H15,1.778,2.018,3.464,1.742,2.289,3.172,-0.0172,0.0280,-0.0355,0.0093
H16,-2.974,2.174,0.196,-3.201,1.920,0.215,0.0010,-0.0274,0.0123,0.0035
H17,-3.025,1.872,3.178,-3.019,1.862,3.519,-0.1344,0.0709,0.1955,0.0326
H18,-3.114,-2.221,2.861,-3.191,-2.434,2.666,-0.0571,-0.0367,0.0347,0.0027
H19,-0.075,-1.730,3.178,0.078,-1.961,2.942,0.0272,-0.0168,0.0079,0.0031
H20,-4.352,-5.344,-3.011,-3.885,-5.110,-3.234,0.0415,0.0339,0.0679,0.0061
H21,2.422,-4.279,-0.830,2.665,-4.014,-0.878,0.2661,0.0986,-0.0436,0.0464

Sum of the work: 0.2982 hartree. Energy above the relaxed shape: 0.2992 hartree

## N#Cc1ccc(C[C@H](O)[C@H](O)[C@@H]2CO2)cc1

atom,x (bohr),y (bohr),z (bohr),x0 (bohr),y0 (bohr),z0 (bohr),Fx (hartree/bohr),Fy (hartree/bohr),Fz (hartree/bohr),work (hartree)
N1,8.735,-1.416,6.354,8.816,-1.363,6.366,0.0946,-0.0408,0.0586,0.0031
C2,7.105,-0.639,5.278,7.019,-0.688,5.317,-0.1031,0.0391,-0.0567,0.0024
C3,4.834,0.183,4.026,4.792,0.148,4.016,-0.0089,0.0067,-0.0049,0.0001
C4,2.536,0.609,5.378,2.537,0.491,5.342,0.0530,-0.0303,0.0276,0.0013
C5,0.467,1.336,4.154,0.392,1.301,4.076,0.0213,-0.0045,-0.0878,0.0027
C6,0.516,1.566,1.453,0.443,1.764,1.476,-0.0172,0.0435,0.0096,0.0050
C7,-1.879,2.643,0.075,-1.910,2.613,0.119,0.0322,-0.0486,-0.0156,-0.0001
C8,-3.913,0.517,-0.231,-3.954,0.577,-0.253,-0.0391,0.0408,-0.0301,0.0024
O9,-4.733,-0.496,2.099,-4.715,-0.488,2.074,0.0176,-0.0058,-0.0066,0.0002
C10,-3.260,-1.584,-2.127,-3.282,-1.562,-2.079,-0.0494,0.0075,0.0187,0.0011
O11,-1.560,-3.177,-1.026,-1.427,-3.175,-1.035,0.0780,-0.0075,0.0050,0.0052
C12,-2.464,-0.544,-4.631,-2.542,-0.615,-4.663,-0.0096,-0.0239,-0.0380,0.0018
C13,-1.005,-2.225,-6.432,-0.986,-2.135,-6.351,-0.0021,0.0461,0.0712,0.0049
O14,0.138,-0.027,-4.973,0.083,-0.045,-4.981,-0.0144,-0.0110,-0.0118,0.0005
C15,2.822,1.419,0.144,2.721,1.447,0.180,-0.0544,0.0037,-0.0095,0.0026
C16,4.885,0.626,1.400,4.882,0.640,1.429,0.0690,-0.0158,0.0085,-0.0001
H17,2.339,0.088,7.381,2.483,0.131,7.352,0.0103,0.0082,-0.0090,0.0010
H18,-1.166,1.554,5.075,-1.349,1.584,5.106,-0.0619,0.0103,0.0330,0.0063
H19,-2.805,4.004,1.219,-2.794,4.115,1.221,-0.0010,0.0200,0.0070,0.0011
H20,-1.187,3.347,-1.845,-1.409,3.407,-1.716,-0.0176,-0.0041,0.0271,0.0036
H21,-5.695,1.540,-1.053,-5.619,1.534,-1.016,0.0299,-0.0170,0.0133,0.0014
H22,-3.495,-1.810,2.437,-3.536,-1.833,2.426,-0.0067,0.0023,0.0034,0.0001
H23,-5.112,-2.741,-2.205,-4.980,-2.720,-2.276,0.0277,0.0176,-0.0106,0.0024
H24,0.229,-2.398,-1.149,0.173,-2.313,-1.151,-0.0495,-0.0190,0.0026,0.0006
H25,-3.897,0.698,-5.583,-3.807,0.772,-5.489,0.0193,-0.0048,0.0127,0.0013
H26,-0.253,-3.926,-5.733,-0.355,-3.971,-5.714,0.0033,-0.0199,0.0031,0.0003
H27,-1.132,-1.839,-8.320,-1.113,-1.845,-8.369,-0.0018,0.0057,-0.0448,0.0011
H28,2.755,1.846,-1.862,2.796,1.822,-1.828,0.0074,-0.0034,0.0032,0.0002
H29,6.726,0.343,0.309,6.638,0.399,0.415,-0.0270,0.0048,0.0207,0.0024

Sum of the work: 0.0551 hartree. Energy above the relaxed shape: 0.0554 hartree